# Conformers (calculated, isolated molecules, atoms numbered as in the SMILES, hydrogens last, ±0.1 kcal/mol)

## Cc1ccc(CC(=N)Oc2ccccc2)cc1

conformer	shape	relative energy (kcal/mol)
1	C4-C5-C6-C7 89°; C5-C6-C7-N8 0°; C6-C7-O9-C10 -179°; C7-O9-C10-C11 -102°	0.00
2	C4-C5-C6-C7 93°; C5-C6-C7-N8 0°; C6-C7-O9-C10 180°; C7-O9-C10-C11 -69°	0.01
3	C4-C5-C6-C7 -91°; C5-C6-C7-N8 -2°; C6-C7-O9-C10 179°; C7-O9-C10-C11 66°	0.04
4	C4-C5-C6-C7 81°; C5-C6-C7-N8 -102°; C6-C7-O9-C10 -171°; C7-O9-C10-C11 -82°	0.16
5	C4-C5-C6-C7 -90°; C5-C6-C7-N8 -2°; C6-C7-O9-C10 180°; C7-O9-C10-C11 -169°	1.05

## Cc1ccc(CC(=N)S)cc1

conformer	shape	relative energy (kcal/mol)
1	C4-C5-C6-C7 -116°; C5-C6-C7-N8 -122°; C6-C7-S9-H20 -15°	0.00
2	C4-C5-C6-C7 87°; C5-C6-C7-N8 0°; C6-C7-S9-H20 180°	0.11
3	C4-C5-C6-C7 87°; C5-C6-C7-N8 -1°; C6-C7-S9-H20 180°	0.12
4	C4-C5-C6-C7 -87°; C5-C6-C7-N8 1°; C6-C7-S9-H20 1°	1.04
5	C4-C5-C6-C7 64°; C5-C6-C7-N8 -111°; C6-C7-S9-H20 178°	1.05

## N#CC(=N)Cc1ccc(C#N)cc1

conformer	shape	relative energy (kcal/mol)
1	C2-C3-C5-C6 -66°; C3-C5-C6-C7 101°	0.00
2	C2-C3-C5-C6 -180°; C3-C5-C6-C7 87°	0.89
3	C2-C3-C5-C6 -65°; C3-C5-C6-C7 -91°	1.95

## N#CCC(=N)B(O)O

conformer	shape	relative energy (kcal/mol)
1	C2-C3-C4-N5 -109°; C3-C4-B6-O7 -176°; C4-B6-O7-H12 0°; C4-B6-O8-H13 -180°; hydrogen bond O7-H···N5 2.30 Å	0.00
2	C2-C3-C4-N5 -144°; C3-C4-B6-O7 168°; C4-B6-O7-H12 2°; C4-B6-O8-H13 -9°; hydrogen bond O7-H···N5 2.20 Å	2.68
3	C2-C3-C4-N5 -118°; C3-C4-B6-O7 10°; C4-B6-O7-H12 -179°; C4-B6-O8-H13 -179°	3.88
4	C2-C3-C4-N5 -127°; C3-C4-B6-O7 143°; C4-B6-O7-H12 -7°; C4-B6-O8-H13 -2°	4.35

## N#CCC(=N)C1CC1

conformer	shape	relative energy (kcal/mol)
1	C2-C3-C4-N5 128°; C3-C4-C6-C7 141°	0.00
2	C2-C3-C4-N5 127°; C3-C4-C6-C7 149°	0.03
3	C2-C3-C4-N5 -128°; C3-C4-C6-C7 94°	0.08

## N#CCC(=N)C1CCC1

conformer	shape	relative energy (kcal/mol)
1	C2-C3-C4-N5 136°; C3-C4-C6-C7 -163°	0.00
2	C2-C3-C4-N5 -133°; C3-C4-C6-C7 -79°	0.60
3	C2-C3-C4-N5 134°; C3-C4-C6-C7 -167°	1.55
4	C2-C3-C4-N5 127°; C3-C4-C6-C7 -25°	1.78